Computed geometry and vibrations of C=C[C@]12CSCC[C@H]1[C@H]2F, C8H11FS (isolated molecules, Å, at the energy minimum)

21
C=C[C@]12CSCC[C@H]1[C@H]2F
H -1.842 2.030 0.329
H 1.695 -1.417 1.174
C -1.530 1.008 0.558
C 0.686 1.098 -0.867
H 2.018 -1.686 -1.258
C 0.107 -2.085 -1.998
H -2.428 0.389 0.566
C 0.968 -1.413 -1.235
H -1.196 0.206 -1.441
C 1.124 -0.492 1.115
H 1.001 1.259 -1.888
F 1.142 2.092 -0.040
C 0.626 -0.300 -0.311
S -0.201 -0.633 2.332
H 1.776 0.327 1.416
H -0.162 1.737 2.087
H 0.443 -2.886 -2.640
C -0.643 0.503 -0.560
H -1.707 1.147 2.699
C -0.928 0.975 1.958
H -0.951 -1.861 -1.994

Harmonic vibrations (cm^-1): 59, 108, 146, 199, 227, 264, 302, 349, 381, 440, 507, 559, 615, 674, 708, 736, 789, 802, 859, 897, 910, 940, 975, 990, 1012, 1026, 1068, 1101, 1128, 1166, 1185, 1204, 1246, 1267, 1296, 1301, 1328, 1336, 1361, 1384, 1451, 1463, 1475, 1478, 1490, 1688, 3032, 3060, 3066, 3083, 3120, 3124, 3134, 3154, 3167, 3187, 3243
Zero-point energy: 109.0 kcal/mol
Entropy at 298.15 K (vibrations below 60 cm^-1 counted as 60): 401.8 J/(mol K)
Rotational constants (GHz): 1.503, 1.052, 0.849